Calculated enthalpies of homolysis (isolated molecules, 298.15 K, ±0.5 kcal/mol):

C1COC(CSC2CCCC2)C1

bond: radicals formed | enthalpy of homolysis (kcal/mol)
C-H: [CH]1CCOC1CSC1CCCC1 + hydrogen atom, [H] | 98.0
C-H: [CH]1COC(CSC2CCCC2)C1 + hydrogen atom, [H] | 97.7
C-H: [CH]1CCCC1SCC1CCCO1 + hydrogen atom, [H] | 96.4
C-H: [CH]1CCC(SCC2CCCO2)C1 + hydrogen atom, [H] | 95.6
C-H: [CH](SC1CCCC1)C1CCCO1 + hydrogen atom, [H] | 93.5
C-H: [CH]1CCC(CSC2CCCC2)O1 + hydrogen atom, [H] | 93.4
C-H: C1CO[C](CSC2CCCC2)C1 + hydrogen atom, [H] | 90.3
C-H: C1CC[C](SCC2CCCO2)C1 + hydrogen atom, [H] | 89.4
C-C: [CH]1CCCO1 + [CH2]SC1CCCC1 | 77.8
C-S: [CH2]C1CCCO1 + [S]C1CCCC1 | 75.4
C-S: [S]CC1CCCO1 + [CH]1CCCC1 | 70.5

C=Cc1nccc(CN)n1

C-H: C=Cc1nc[c]c(CN)n1 + hydrogen atom, [H] | 114.5
C-C: vinyl radical, [CH]=C + NCc1ccn[c]n1 | 114.5
C-H: [CH]=Cc1nccc(CN)n1 + hydrogen atom, [H] | 112.4
C-H: C=[C]c1nccc(CN)n1 + hydrogen atom, [H] | 112.3
C-H: C=Cc1n[c]cc(CN)n1 + hydrogen atom, [H] | 106.1
N-H: C=Cc1nccc(C[NH])n1 + hydrogen atom, [H] | 99.6
C-C: C=Cc1n[c]ccn1 + [CH2]N | 91.8
C-N: [CH2]c1ccnc(C=C)n1 + amino radical, [NH2] | 75.8
C-H: C=Cc1nccc([CH]N)n1 + hydrogen atom, [H] | 75.8

N#Cc1cccnc1Cl

C-C: [C]#N + Clc1[c]cccn1 | 131.9
C-H: N#Cc1c[c]cnc1Cl + hydrogen atom, [H] | 114.9
C-H: N#Cc1[c]ccnc1Cl + hydrogen atom, [H] | 114.4
C-H: N#Cc1cc[c]nc1Cl + hydrogen atom, [H] | 108.8
C-Cl: N#Cc1[c]nccc1 + chlorine atom, [Cl] | 92.1

CN(C)CC=CC(=O)CCc1ccccc1

C-H: CN(C)CC=CC(=O)CCc1cc[c]cc1 + hydrogen atom, [H] | 112.9
C-H: CN(C)CC=CC(=O)CCc1c[c]ccc1 + hydrogen atom, [H] | 112.6
C-H: CN(C)CC=CC(=O)CCc1[c]cccc1 + hydrogen atom, [H] | 112.3
C-H: CN(C)C[C]=CC(=O)CCc1ccccc1 + hydrogen atom, [H] | 108.4
C-H: CN(C)CC=[C]C(=O)CCc1ccccc1 + hydrogen atom, [H] | 107.9
C-C: [CH2]CC(=O)C=CCN(C)C + phenyl radical, [c]1ccccc1 | 103.8
C-C: [CH]=CCN(C)C + O=[C]CCc1ccccc1 | 97.6
C-C: [CH2]N(C)C + [CH]=CC(=O)CCc1ccccc1 | 94.4
C-H: [CH2]N(C)CC=CC(=O)CCc1ccccc1 + hydrogen atom, [H] | 94.0
C-H: CN(C)CC=CC(=O)[CH]Cc1ccccc1 + hydrogen atom, [H] | 92.2
C-H: CN(C)CC=CC(=O)C[CH]c1ccccc1 + hydrogen atom, [H] | 89.5
C-C: CN(C)CC=C[C]=O + [CH2]Cc1ccccc1 | 85.2
C-N: methyl radical, [CH3] + C[N]CC=CC(=O)CCc1ccccc1 | 79.7
C-H: CN(C)[CH]C=CC(=O)CCc1ccccc1 + hydrogen atom, [H] | 75.1
C-C: [CH2]C(=O)C=CCN(C)C + benzyl radical, [CH2]c1ccccc1 | 73.1
C-N: C[N]C + [CH2]C=CC(=O)CCc1ccccc1 | 63.4

CN(C)CS(=O)(=O)NC[N+](=O)[O-]

N-H: CN(C)CS(=O)(=O)[N]C[N+](=O)[O-] + hydrogen atom, [H] | 104.7
C-H: [CH2]N(C)CS(=O)(=O)NC[N+](=O)[O-] + hydrogen atom, [H] | 96.7
C-N: CN(C)CS([NH])(=O)=O + [CH2][N+](=O)[O-] | 92.6
C-H: CN(C)CS(=O)(=O)N[CH][N+](=O)[O-] + hydrogen atom, [H] | 91.3
C-H: CN(C)[CH]S(=O)(=O)NC[N+](=O)[O-] + hydrogen atom, [H] | 90.8
C-N: C[N]C + [CH2]S(=O)(=O)NC[N+](=O)[O-] | 84.1
C-N: methyl radical, [CH3] + C[N]CS(=O)(=O)NC[N+](=O)[O-] | 81.0
C-S: [CH2]N(C)C + O=[N+]([O-])CN[S](=O)=O | 69.8
N-S: CN(C)C[S](=O)=O + [NH]C[N+](=O)[O-] | 67.5
C-N: [CH2]NS(=O)(=O)CN(C)C + O=[N+][O-] | 59.0

CCC(=O)C(=O)CO

O-H: CCC(=O)C(=O)C[O] + hydrogen atom, [H] | 110.2
C-H: [CH2]CC(=O)C(=O)CO + hydrogen atom, [H] | 102.3
C-H: C[CH]C(=O)C(=O)CO + hydrogen atom, [H] | 89.2
C-O: [CH2]C(=O)C(=O)CC + hydroxyl radical, [OH] | 87.5
C-C: ethyl radical, [CH2]C + O=[C]C(=O)CO | 85.4
C-C: methyl radical, [CH3] + [CH2]C(=O)C(=O)CO | 83.3
C-C: CCC(=O)[C]=O + [CH2]O | 81.3
C-H: CCC(=O)C(=O)[CH]O + hydrogen atom, [H] | 77.7
C-C: CC[C]=O + O=[C]CO | 75.3